Enthalpies of isomers (computed, isolated molecules, 298.15 K, machine-learned potential, ±0.8 kJ/mol)

**C4H6O4**

| isomer | enthalpy above the lowest of these (kJ/mol) |
| --- | --- |
| O=C(O)C[C@@H]1O[C@H]1O | 4.2 |
| O=C(O)C[C@@H]1O[C@@H]1O | 0.0 |

**C6H10F3N**

| isomer | enthalpy above the lowest of these (kJ/mol) |
| --- | --- |
| CN(C)/C=C\CC(F)(F)F | 19.3 |
| CN(C)/C=C/CC(F)(F)F | 0.0 |

**C8H11N3O**

| isomer | enthalpy above the lowest of these (kJ/mol) |
| --- | --- |
| C1CC[C@@H]2c3n[nH]nc3O[C@H]2C1 | 11.6 |
| C1CC[C@H]2Oc3n[nH]nc3[C@H]2C1 | 0.0 |